# Electron affinities of radicals, computed (isolated molecules, 298.15 K, ±2 kJ/mol)

| radical | anion | electron affinity (kJ/mol) |
| --- | --- | --- |
| CSC1CC[C](C(N)=O)C1 | CSC1CC[C-](C(N)=O)C1 | 139.3 |
| CSC1CC[C](C=O)C1 | CSC1CC[C-](C=O)C1 | 161.9 |
| CSC1CCC(C[O])C1 | CSC1CCC(C[O-])C1 | 207.9 |
| CSC1CCC(C([NH])=O)C1 | CSC1CCC(C([NH-])=O)C1 | 290.4 |